Conformers, calculated (isolated molecules, atoms numbered as in the SMILES, hydrogens last, ±0.1 kcal/mol):

C=Cc1ccccc1OC(F)(F)F

conformer	shape	energy above the lowest (kcal/mol)
1	C1-C2-C3-C4 21°; C7-C8-O9-C10 -82°; C8-O9-C10-F11 -55°	0.00
2	C1-C2-C3-C4 -26°; C7-C8-O9-C10 3°; C8-O9-C10-F11 179°	0.77
3	C1-C2-C3-C4 161°; C7-C8-O9-C10 80°; C8-O9-C10-F11 172°	1.21

CC/C(CO)=N\O

conformer	shape	energy above the lowest (kcal/mol)
1	C1-C2-C3-C4 98°; C2-C3-C4-O5 -175°; C3-C4-O5-H15 -5°; C3-N6-O7-H16 -178°; hydrogen bond O5-H···N6 2.04 Å	0.00
2	C1-C2-C3-C4 -95°; C2-C3-C4-O5 -64°; C3-C4-O5-H15 -65°; C3-N6-O7-H16 179°	0.94
3	C1-C2-C3-C4 -101°; C2-C3-C4-O5 59°; C3-C4-O5-H15 67°; C3-N6-O7-H16 178°	1.17
4	C1-C2-C3-C4 102°; C2-C3-C4-O5 -56°; C3-C4-O5-H15 76°; C3-N6-O7-H16 -179°	2.67

16
CC/C(CO)=N\O conformer 1, 0.00 kcal/mol
C 1.6645 1.0236 -0.1149
C 0.9677 -0.1275 0.6123
C -0.4326 -0.3109 0.1187
C -0.7008 -1.3695 -0.9099
O -2.0188 -1.3786 -1.3902
N -1.4410 0.3827 0.4758
O -1.1026 1.3548 1.4296
H 1.1334 1.9568 0.0569
H 1.6982 0.8409 -1.1883
H 2.6866 1.1365 0.2409
H 1.5168 -1.0563 0.4519
H 0.9438 0.0689 1.6827
H -0.4536 -2.3405 -0.4669
H -0.0078 -1.2163 -1.7437
H -2.5029 -0.7265 -0.8716
H -1.9510 1.7618 1.6165

16
CC/C(CO)=N\O conformer 2, 0.94 kcal/mol
C -1.4907 1.0827 0.6619
C -0.9039 0.1820 -0.4265
C 0.4192 -0.3763 -0.0043
C 1.6795 0.3210 -0.4230
O 1.8371 0.3099 -1.8349
N 0.5913 -1.4204 0.7147
O -0.6355 -2.0070 1.0718
H -1.6646 0.5135 1.5725
H -0.8156 1.9055 0.8961
H -2.4371 1.5091 0.3349
H -0.7541 0.7462 -1.3463
H -1.5902 -0.6357 -0.6363
H 2.5295 -0.1357 0.0843
H 1.6288 1.3733 -0.1447
H 1.9579 -0.6026 -2.1056
H -0.3515 -2.7657 1.5855

16
CC/C(CO)=N\O conformer 3, 1.17 kcal/mol
C -1.4541 0.9372 0.5770
C -1.0038 -0.1656 -0.3830
C 0.4309 -0.5456 -0.1746
C 1.4847 -0.0171 -1.1014
O 1.5091 1.4044 -1.1073
N 0.8675 -1.2863 0.7732
O -0.1786 -1.7386 1.5957
H -0.8790 1.8460 0.4108
H -1.3219 0.6205 1.6088
H -2.5062 1.1684 0.4203
H -1.6219 -1.0509 -0.2378
H -1.1245 0.1719 -1.4119
H 1.2512 -0.3063 -2.1253
H 2.4519 -0.4397 -0.8285
H 1.8070 1.6929 -0.2422
H 0.2878 -2.2912 2.2261

16
CC/C(CO)=N\O conformer 4, 2.67 kcal/mol
C -1.3434 -1.1339 0.4321
C -0.8720 0.0038 -0.4753
C 0.4203 0.6021 -0.0055
C 1.7038 0.2377 -0.6929
O 1.9258 -1.1659 -0.7078
N 0.5345 1.4257 0.9652
O -0.7184 1.7312 1.5280
H -1.5075 -0.7633 1.4408
H -0.6005 -1.9283 0.4782
H -2.2773 -1.5535 0.0619
H -0.7389 -0.3615 -1.4959
H -1.6287 0.7868 -0.5040
H 2.5353 0.6853 -0.1568
H 1.6937 0.6337 -1.7130
H 1.3528 -1.5592 -1.3677
H -0.4796 2.3592 2.2127